Bonds broken and formed, computed (gas phase, 298.15 K, bond dissociation enthalpies in kcal/mol, machine-learned potential, ±0.5 kcal/mol):

COC(C)(O)Cc1ccccc1 + [H][H] → c1ccccc1 + COC(C)(C)O
Broken: C-C in COC(C)(O)Cc1ccccc1 105.4, H-H in [H][H] 104.1
Formed: C-H in c1ccccc1 112.6, C-H in COC(C)(C)O 103.4
ΔH = 209.5 - 216.0 = -6.5 kcal/mol

COC(C)(O)Cl + ClCl → Cl + COC(O)(Cl)CCl
Broken: H-C in COC(C)(O)Cl 103.3, Cl-Cl in ClCl 57.8
Formed: H-Cl in Cl 103.0, C-Cl in COC(O)(Cl)CCl 84.6
ΔH = 161.1 - 187.6 = -26.5 kcal/mol

COC(C)(O)NC(C)=O + F → CF + CC(=O)NC(C)(O)O
Broken: C-O in COC(C)(O)NC(C)=O 87.6, F-H in F 136.3
Formed: C-F in CF 110.3, O-H in CC(=O)NC(C)(O)O 111.3
ΔH = 223.9 - 221.6 = 2.3 kcal/mol